# Calculated reaction enthalpies from bond strengths (isolated molecules, 298.15 K, bond dissociation enthalpies in kJ/mol, ±3 kJ/mol)

NCc1cc(Cc2ccccc2)on1 + chloromethane, CCl -> Cc1cc(Cc2ccccc2)on1 + NCCl: ΔH -29.4 kJ/mol
  broken: C-C in NCc1cc(Cc2ccccc2)on1 422.4, C-Cl in chloromethane, CCl 349.7
  formed: C-C in Cc1cc(Cc2ccccc2)on1 458.7, C-Cl in NCCl 342.8